Calculated effects of one substituent (gas phase, 298.15 K, ±0.02 eV)

Bond dissociation enthalpy

substituent: molecule, product, bond dissociation enthalpy (eV)
- methyl: CCC(=O)N(C)CC(C)C, CCC(=O)[N]C + [CH2]C(C)C, 3.906
- ethyl: CCCC(=O)N(C)CC(C)C, CCCC(=O)[N]C + [CH2]C(C)C, 3.910
- amino: CC(C)CN(C)C(=O)CN, [CH2]C(C)C + C[N]C(=O)CN, 3.910
- acetoxy: CC(=O)OCC(=O)N(C)CC(C)C, C[N]C(=O)COC(C)=O + [CH2]C(C)C, 3.922
- trifluoromethyl: CC(C)CN(C)C(=O)CC(F)(F)F, [CH2]C(C)C + C[N]C(=O)CC(F)(F)F, 3.927
- methoxy: COCC(=O)N(C)CC(C)C, C[N]C(=O)COC + [CH2]C(C)C, 3.934
- methylthio: CSCC(=O)N(C)CC(C)C, C[N]C(=O)CSC + [CH2]C(C)C, 3.937
- ethynyl: C#CCC(=O)N(C)CC(C)C, C#CCC(=O)[N]C + [CH2]C(C)C, 3.946
- oxiranyl: CC(C)CN(C)C(=O)CC1CO1, [CH2]C(C)C + C[N]C(=O)CC1CO1, 3.947
- fluoro: CC(C)CN(C)C(=O)CF, [CH2]C(C)C + C[N]C(=O)CF, 3.948
- phenyl: CC(C)CN(C)C(=O)Cc1ccccc1, [CH2]C(C)C + C[N]C(=O)Cc1ccccc1, 3.953
- nitro: CC(C)CN(C)C(=O)C[N+](=O)[O-], [CH2]C(C)C + C[N]C(=O)C[N+](=O)[O-], 3.954
- methylsulfonyl: CC(C)CN(C)C(=O)CS(C)(=O)=O, [CH2]C(C)C + C[N]C(=O)CS(C)(=O)=O, 3.972
- hydroxymethyl: CC(C)CN(C)C(=O)CCO, [CH2]C(C)C + C[N]C(=O)CCO, 3.973
- formyl: CC(C)CN(C)C(=O)CC=O, [CH2]C(C)C + C[N]C(=O)CC=O, 3.978
- acetyl: CC(=O)CC(=O)N(C)CC(C)C, C[N]C(=O)CC(C)=O + [CH2]C(C)C, 3.996
- hydroxy: CC(C)CN(C)C(=O)CO, [CH2]C(C)C + C[N]C(=O)CO, 4.003
- acetamido: CC(=O)NCC(=O)N(C)CC(C)C, C[N]C(=O)CNC(C)=O + [CH2]C(C)C, 4.003
- carboxy: CC(C)CN(C)C(=O)CC(=O)O, [CH2]C(C)C + C[N]C(=O)CC(=O)O, 4.011
- carbamoyl: CC(C)CN(C)C(=O)CC(N)=O, [CH2]C(C)C + C[N]C(=O)CC(N)=O, 4.014

- tert-butyl: CC(C)(C)N1CCN([N+](=O)[O-])CC1, CC(C)(C)N1C[CH]N([N+](=O)[O-])CC1 + [H], 4.071
- amino: NN1CCN([N+](=O)[O-])CC1, NN1C[CH]N([N+](=O)[O-])CC1 + [H], 4.079
- acetoxy: CC(=O)ON1CCN([N+](=O)[O-])CC1, CC(=O)ON1C[CH]N([N+](=O)[O-])CC1 + [H], 4.081
- aminomethyl: NCN1CCN([N+](=O)[O-])CC1, NCN1C[CH]N([N+](=O)[O-])CC1 + [H], 4.085
- hydroxy: O=[N+]([O-])N1CCN(O)CC1, O=[N+]([O-])N1[CH]CN(O)CC1 + [H], 4.086
- phenyl: O=[N+]([O-])N1CCN(c2ccccc2)CC1, O=[N+]([O-])N1[CH]CN(c2ccccc2)CC1 + [H], 4.087
- carbamoyl: NC(=O)N1CCN([N+](=O)[O-])CC1, NC(=O)N1C[CH]N([N+](=O)[O-])CC1 + [H], 4.088
- mercapto: O=[N+]([O-])N1CCN(S)CC1, O=[N+]([O-])N1[CH]CN(S)CC1 + [H], 4.095
- dimethylamino: CN(C)N1CCN([N+](=O)[O-])CC1, CN(C)N1C[CH]N([N+](=O)[O-])CC1 + [H], 4.097
- methylthio: CSN1CCN([N+](=O)[O-])CC1, CSN1C[CH]N([N+](=O)[O-])CC1 + [H], 4.100
- chloro: O=[N+]([O-])N1CCN(Cl)CC1, O=[N+]([O-])N1[CH]CN(Cl)CC1 + [H], 4.100
- formyl: O=CN1CCN([N+](=O)[O-])CC1, O=CN1C[CH]N([N+](=O)[O-])CC1 + [H], 4.101
- carboxy: O=C(O)N1CCN([N+](=O)[O-])CC1, O=C(O)N1C[CH]N([N+](=O)[O-])CC1 + [H], 4.102
- fluoro: O=[N+]([O-])N1CCN(F)CC1, O=[N+]([O-])N1[CH]CN(F)CC1 + [H], 4.103
- ethynyl: C#CN1CCN([N+](=O)[O-])CC1, C#CN1C[CH]N([N+](=O)[O-])CC1 + [H], 4.104
- trifluoromethyl: O=[N+]([O-])N1CCN(C(F)(F)F)CC1, O=[N+]([O-])N1[CH]CN(C(F)(F)F)CC1 + [H], 4.114
- cyano: N#CN1CCN([N+](=O)[O-])CC1, N#CN1C[CH]N([N+](=O)[O-])CC1 + [H], 4.121
- nitro: O=[N+]([O-])N1CCN([N+](=O)[O-])CC1, O=[N+]([O-])N1[CH]CN([N+](=O)[O-])CC1 + [H], 4.123
- vinyl: C=CN1CCN([N+](=O)[O-])CC1, C=CN1C[CH]N([N+](=O)[O-])CC1 + [H], 4.132
- methylsulfonyl: CS(=O)(=O)N1CCN([N+](=O)[O-])CC1, CS(=O)(=O)N1C[CH]N([N+](=O)[O-])CC1 + [H], 4.135

Proton affinity

substituent: molecule, product, proton affinity (eV)
- nitro: Cc1nccc([N+](=O)[O-])n1, Cc1nc([N+](=O)[O-])cc[nH+]1, 8.870
- cyano: Cc1nccc(C#N)n1, Cc1nc(C#N)cc[nH+]1, 8.947
- trifluoromethyl: Cc1nccc(C(F)(F)F)n1, Cc1nc(C(F)(F)F)cc[nH+]1, 9.063
- methylsulfonyl: Cc1nccc(S(C)(=O)=O)n1, Cc1nc(S(C)(=O)=O)cc[nH+]1, 9.114
- formyl: Cc1nccc(C=O)n1, Cc1nc(C=O)cc[nH+]1, 9.209
- fluoro: Cc1nccc(F)n1, Cc1nc(F)cc[nH+]1, 9.251
- carbamoyl: Cc1nccc(C(N)=O)n1, Cc1nc(C(N)=O)cc[nH+]1, 9.316
- acetyl: CC(=O)c1ccnc(C)n1, CC(=O)c1cc[nH+]c(C)n1, 9.328
- H: Cc1ncccn1, Cc1nccc[nH+]1, 9.429
- mercapto: Cc1nccc(S)n1, Cc1nc(S)cc[nH+]1, 9.603
- acetoxy: CC(=O)Oc1ccnc(C)n1, CC(=O)Oc1cc[nH+]c(C)n1, 9.611
- ethyl: CCc1ccnc(C)n1, CCc1cc[nH+]c(C)n1, 9.667
- isopropyl: Cc1nccc(C(C)C)n1, Cc1nc(C(C)C)cc[nH+]1, 9.692
- aminomethyl: Cc1nccc(CN)n1, Cc1nc(CN)cc[nH+]1, 9.745
- methylthio: CSc1ccnc(C)n1, CSc1cc[nH+]c(C)n1, 9.789
- phenyl: Cc1nccc(-c2ccccc2)n1, Cc1nc(-c2ccccc2)cc[nH+]1, 9.790
- methoxy: COc1ccnc(C)n1, COc1cc[nH+]c(C)n1, 9.798
- acetamido: CC(=O)Nc1ccnc(C)n1, CC(=O)Nc1cc[nH+]c(C)n1, 9.834
- amino: Cc1nccc(N)n1, Cc1nc(N)cc[nH+]1, 10.038
- dimethylamino: Cc1nccc(N(C)C)n1, Cc1nc(N(C)C)cc[nH+]1, 10.307